Conformers (computed, isolated molecules, atoms numbered as in the SMILES, hydrogens last, ±0.1 kcal/mol)

NC[C@]1(C(N)=O)C[C@@H]2CCCC[C@H]2O1:

conformer: shape, energy above the lowest (kcal/mol)
1: H15-N1-C2-C3 -49°; N1-C2-C3-C4 -58°; C2-C3-C4-N5 127°; C3-C4-N5-H19 -176°; C7 on C8 equatorial; O14 on C13 equatorial, 0.00
2: H15-N1-C2-C3 -171°; N1-C2-C3-C4 -175°; C2-C3-C4-N5 119°; C3-C4-N5-H19 -4°; C7 on C8 equatorial; O14 on C13 equatorial, 0.34
3: H15-N1-C2-C3 -60°; N1-C2-C3-C4 73°; C2-C3-C4-N5 125°; C3-C4-N5-H19 -7°; C7 on C8 equatorial; O14 on C13 equatorial; hydrogen bond N1-H···O6 2.20 Å, 1.10
4: H15-N1-C2-C3 -60°; N1-C2-C3-C4 -65°; C2-C3-C4-N5 30°; C3-C4-N5-H19 173°; C7 on C8 equatorial; O14 on C13 equatorial; hydrogen bond N5-H···N1 1.97 Å, 2.33

OB(O)c1ccc2c(ccc3ncccc32)n1:

1: H18-O1-B2-O3 180°; O1-B2-O3-H19 0°; O1-B2-C4-C5 180°; hydrogen bond O1-H···N17 2.24 Å, 0.00
2: H18-O1-B2-O3 -180°; O1-B2-O3-H19 -180°; O1-B2-C4-C5 180°; hydrogen bond O1-H···N17 2.19 Å, 3.64

NCCSCC1CC1:

1: H9-N1-C2-C3 51°; N1-C2-C3-S4 -59°; C2-C3-S4-C5 -70°; C3-S4-C5-C6 -172°; S4-C5-C6-C7 -81°, 0.00
2: H9-N1-C2-C3 -57°; N1-C2-C3-S4 62°; C2-C3-S4-C5 64°; C3-S4-C5-C6 62°; S4-C5-C6-C7 147°, 0.10
3: H9-N1-C2-C3 63°; N1-C2-C3-S4 61°; C2-C3-S4-C5 76°; C3-S4-C5-C6 -179°; S4-C5-C6-C7 -150°, 0.15
4: H9-N1-C2-C3 59°; N1-C2-C3-S4 180°; C2-C3-S4-C5 70°; C3-S4-C5-C6 62°; S4-C5-C6-C7 -165°, 0.29
5: H9-N1-C2-C3 -175°; N1-C2-C3-S4 -60°; C2-C3-S4-C5 99°; C3-S4-C5-C6 77°; S4-C5-C6-C7 150°, 0.63

C=C[C@H]1CN[C@](O)(NN)C1:

1: C1-C2-C3-C4 121°; N5-C6-O7-H18 21°; N5-C6-N8-N9 56°; C6-N8-N9-H20 78°, 0.00
2: C1-C2-C3-C4 119°; N5-C6-O7-H18 -160°; N5-C6-N8-N9 39°; C6-N8-N9-H20 82°; hydrogen bond N9-H···N5 2.24 Å, 0.34
3: C1-C2-C3-C4 122°; N5-C6-O7-H18 -85°; N5-C6-N8-N9 61°; C6-N8-N9-H20 -84°, 0.59
4: C1-C2-C3-C4 -122°; N5-C6-O7-H18 20°; N5-C6-N8-N9 56°; C6-N8-N9-H20 77°, 0.82
5: C1-C2-C3-C4 -99°; N5-C6-O7-H18 -85°; N5-C6-N8-N9 64°; C6-N8-N9-H20 -78°, 0.93